Computed enthalpies of homolysis (gas phase, 298.15 K, ±3 kJ/mol):

**CC(=O)Oc1cccc2ccc(S(C)(=O)=O)cc12**

| bond | radicals formed | enthalpy of homolysis (kJ/mol) |
| --- | --- | --- |
| C-H | CC(=O)Oc1cccc2ccc(S(C)(=O)=O)[c]c12 + hydrogen atom ([H]) | 479.8 |
| C-H | CC(=O)Oc1cccc2c[c]c(S(C)(=O)=O)cc12 + hydrogen atom ([H]) | 479.6 |
| C-H | CC(=O)Oc1[c]ccc2ccc(S(C)(=O)=O)cc12 + hydrogen atom ([H]) | 477.9 |
| C-H | CC(=O)Oc1cc[c]c2ccc(S(C)(=O)=O)cc12 + hydrogen atom ([H]) | 477.0 |
| C-H | CC(=O)Oc1cccc2[c]cc(S(C)(=O)=O)cc12 + hydrogen atom ([H]) | 475.4 |
| C-H | CC(=O)Oc1c[c]cc2ccc(S(C)(=O)=O)cc12 + hydrogen atom ([H]) | 473.7 |
| C-H | [CH2]S(=O)(=O)c1ccc2cccc(OC(C)=O)c2c1 + hydrogen atom ([H]) | 436.5 |
| C-O | CC([O])=O + CS(=O)(=O)c1ccc2ccc[c]c2c1 | 422.8 |
| C-H | [CH2]C(=O)Oc1cccc2ccc(S(C)(=O)=O)cc12 + hydrogen atom ([H]) | 413.0 |
| C-C | methyl radical ([CH3]) + CS(=O)(=O)c1ccc2cccc(O[C]=O)c2c1 | 396.4 |
| C-S | CC(=O)Oc1cccc2cc[c]cc12 + C[S](=O)=O | 351.7 |
| C-S | CC(=O)Oc1cccc2ccc([S](=O)=O)cc12 + methyl radical ([CH3]) | 302.1 |
| C-O | acetyl radical (C[C]=O) + CS(=O)(=O)c1ccc2cccc([O])c2c1 | 300.5 |

**CC(=O)c1ccc2cccc(Br)c2c1**

| bond | radicals formed | enthalpy of homolysis (kJ/mol) |
| --- | --- | --- |
| C-H | CC(=O)c1ccc2cc[c]c(Br)c2c1 + hydrogen atom ([H]) | 477.0 |
| C-H | CC(=O)c1ccc2[c]ccc(Br)c2c1 + hydrogen atom ([H]) | 476.3 |
| C-H | CC(=O)c1[c]cc2cccc(Br)c2c1 + hydrogen atom ([H]) | 474.3 |
| C-H | CC(=O)c1c[c]c2cccc(Br)c2c1 + hydrogen atom ([H]) | 473.3 |
| C-H | CC(=O)c1ccc2c[c]cc(Br)c2c1 + hydrogen atom ([H]) | 473.0 |
| C-H | CC(=O)c1[c]c2c(Br)cccc2cc1 + hydrogen atom ([H]) | 469.8 |
| C-C | acetyl radical (C[C]=O) + Brc1cccc2cc[c]cc12 | 412.7 |
| C-H | [CH2]C(=O)c1ccc2cccc(Br)c2c1 + hydrogen atom ([H]) | 404.5 |
| C-C | methyl radical ([CH3]) + O=[C]c1ccc2cccc(Br)c2c1 | 357.9 |
| C-Br | CC(=O)c1ccc2ccc[c]c2c1 + bromine atom ([Br]) | 344.8 |

**CC(=O)c1ccc2cccc(C#N)c2c1**

| bond | radicals formed | enthalpy of homolysis (kJ/mol) |
| --- | --- | --- |
| C-C | CC(=O)c1ccc2ccc[c]c2c1 + [C]#N | 562.7 |
| C-H | CC(=O)c1ccc2cc[c]c(C#N)c2c1 + hydrogen atom ([H]) | 479.7 |
| C-H | CC(=O)c1[c]cc2cccc(C#N)c2c1 + hydrogen atom ([H]) | 476.4 |
| C-H | CC(=O)c1ccc2c[c]cc(C#N)c2c1 + hydrogen atom ([H]) | 475.4 |
| C-H | CC(=O)c1ccc2[c]ccc(C#N)c2c1 + hydrogen atom ([H]) | 475.2 |
| C-H | CC(=O)c1c[c]c2cccc(C#N)c2c1 + hydrogen atom ([H]) | 474.4 |
| C-H | CC(=O)c1[c]c2c(C#N)cccc2cc1 + hydrogen atom ([H]) | 473.8 |
| C-C | acetyl radical (C[C]=O) + N#Cc1cccc2cc[c]cc12 | 412.1 |
| C-H | [CH2]C(=O)c1ccc2cccc(C#N)c2c1 + hydrogen atom ([H]) | 404.2 |
| C-C | methyl radical ([CH3]) + N#Cc1cccc2ccc([C]=O)cc12 | 360.3 |